**Bonds broken and formed (computed, isolated molecules, 298.15 K, bond dissociation enthalpies in kJ/mol, ±1.9 kJ/mol)**

C#CC=NC + Br → CBr + C#CC=N
Broken: C-N in C#CC=NC 320, Br-H in Br 365
Formed: C-Br in CBr 294, N-H in C#CC=N 386
ΔH = 685 - 680 = 5 kJ/mol

C#CC=NCCO + ClCl → OCCl + C#CC=NCCl
Broken: C-C in C#CC=NCCO 301, Cl-Cl in ClCl 242
Formed: C-Cl in OCCl 348, C-Cl in C#CC=NCCl 274
ΔH = 543 - 622 = -79 kJ/mol